# Conformers, calculated (isolated molecules, atoms numbered as in the SMILES, hydrogens last, ±0.4 kJ/mol)

## NCNC(=O)NCBr

conformer,shape,relative energy (kJ/mol)
1,H9-N1-C2-N3 61°; N1-C2-N3-C4 -66°; C2-N3-C4-O5 -7°; N3-C4-N6-C7 -1°; C4-N6-C7-Br8 -73°,0.00
2,H9-N1-C2-N3 176°; N1-C2-N3-C4 -75°; C2-N3-C4-O5 -149°; N3-C4-N6-C7 -167°; C4-N6-C7-Br8 90°; hydrogen bond N6-H···N1 2.06 Å,2.36
3,H9-N1-C2-N3 -162°; N1-C2-N3-C4 -173°; C2-N3-C4-O5 6°; N3-C4-N6-C7 2°; C4-N6-C7-Br8 74°,10.74
4,H9-N1-C2-N3 55°; N1-C2-N3-C4 -168°; C2-N3-C4-O5 7°; N3-C4-N6-C7 0°; C4-N6-C7-Br8 74°,10.96

## C[Si](C)(C)C1=CC1

conformer,shape,relative energy (kJ/mol)
1,C1-Si2-C5-C6 0°,0.00
2,C1-Si2-C5-C6 176°,3.94

## COCCOCOCCCO

conformer,shape,relative energy (kJ/mol)
1,C1-O2-C3-C4 178°; O2-C3-C4-O5 -69°; C3-C4-O5-C6 -175°; C4-O5-C6-O7 -123°; O5-C6-O7-C8 77°; hydrogen bond O11-H···O2 1.86 Å,0.00
2,C1-O2-C3-C4 -180°; O2-C3-C4-O5 -179°; C3-C4-O5-C6 178°; C4-O5-C6-O7 68°; O5-C6-O7-C8 70°; hydrogen bond O11-H···O7 2.03 Å,2.38
3,C1-O2-C3-C4 78°; O2-C3-C4-O5 -75°; C3-C4-O5-C6 -86°; C4-O5-C6-O7 -70°; O5-C6-O7-C8 -67°; hydrogen bond O11-H···O7 1.98 Å,4.61
4,C1-O2-C3-C4 180°; O2-C3-C4-O5 77°; C3-C4-O5-C6 -80°; C4-O5-C6-O7 -62°; O5-C6-O7-C8 129°; hydrogen bond O11-H···O7 1.99 Å,8.16
5,C1-O2-C3-C4 -87°; O2-C3-C4-O5 72°; C3-C4-O5-C6 -177°; C4-O5-C6-O7 -65°; O5-C6-O7-C8 -65°,8.50

## C#CCCC(=O)Br

conformer,shape,relative energy (kJ/mol)
1,C2-C3-C4-C5 180°; C3-C4-C5-O6 0°,0.00
2,C2-C3-C4-C5 -70°; C3-C4-C5-O6 -9°,2.54
3,C2-C3-C4-C5 -61°; C3-C4-C5-O6 116°,3.54

## Cc1[nH]ncc1[C@](C)(CF)CC(=O)[C@H]1C[C@H](N)C[C@@](F)(C=O)C1

conformer,shape,relative energy (kJ/mol)
1,C5-C6-C7-C8 -6°; C6-C7-C9-F10 -177°; C6-C7-C11-C12 -47°; C7-C11-C12-O13 -81°; C11-C12-C14-C15 103°; C12 on C14 equatorial; N17 on C16 axial; F20 on C19 axial; C21 on C19 equatorial,0.00
2,C5-C6-C7-C8 137°; C6-C7-C9-F10 62°; C6-C7-C11-C12 54°; C7-C11-C12-O13 84°; C11-C12-C14-C15 154°; C12 on C14 equatorial; N17 on C16 axial; F20 on C19 axial; C21 on C19 equatorial,2.68
3,C5-C6-C7-C8 -38°; C6-C7-C9-F10 60°; C6-C7-C11-C12 54°; C7-C11-C12-O13 50°; C11-C12-C14-C15 75°; C12 on C14 equatorial; N17 on C16 axial; F20 on C19 axial; C21 on C19 equatorial,4.93
4,C5-C6-C7-C8 12°; C6-C7-C9-F10 -63°; C6-C7-C11-C12 -54°; C7-C11-C12-O13 -29°; C11-C12-C14-C15 62°; C12 on C14 equatorial; N17 on C16 axial; F20 on C19 axial; C21 on C19 equatorial,10.79
5,C5-C6-C7-C8 119°; C6-C7-C9-F10 67°; C6-C7-C11-C12 57°; C7-C11-C12-O13 0°; C11-C12-C14-C15 34°; C12 on C14 axial; N17 on C16 equatorial; F20 on C19 equatorial; C21 on C19 axial,18.77

## Cc1[nH]ncc1[C@](C)(CF)CC(=O)[C@@H]1C[C@H](N)C[C@](F)(C=O)C1

conformer,shape,relative energy (kJ/mol)
1,C5-C6-C7-C8 158°; C6-C7-C9-F10 -64°; C6-C7-C11-C12 -48°; C7-C11-C12-O13 -78°; C11-C12-C14-C15 -155°; C12 on C14 equatorial; N17 on C16 equatorial; F20 on C19 axial; C21 on C19 equatorial,0.00
2,C5-C6-C7-C8 -1°; C6-C7-C9-F10 -180°; C6-C7-C11-C12 -63°; C7-C11-C12-O13 -90°; C11-C12-C14-C15 -150°; C12 on C14 equatorial; N17 on C16 equatorial; F20 on C19 axial; C21 on C19 equatorial,4.12
3,C5-C6-C7-C8 168°; C6-C7-C9-F10 -176°; C6-C7-C11-C12 -55°; C7-C11-C12-O13 -25°; C11-C12-C14-C15 44°; C12 on C14 equatorial; N17 on C16 equatorial; F20 on C19 axial; C21 on C19 equatorial,8.63
4,C5-C6-C7-C8 174°; C6-C7-C9-F10 -67°; C6-C7-C11-C12 -80°; C7-C11-C12-O13 -113°; C11-C12-C14-C15 179°; C12 on C14 equatorial; N17 on C16 equatorial; F20 on C19 axial; C21 on C19 equatorial,8.76
5,C5-C6-C7-C8 -111°; C6-C7-C9-F10 -60°; C6-C7-C11-C12 -178°; C7-C11-C12-O13 -9°; C11-C12-C14-C15 -89°; C12 on C14 equatorial; N17 on C16 equatorial; F20 on C19 axial; C21 on C19 equatorial,12.85